Calculated positions (Å) and forces (eV/Å, ±0.009), a distorted molecule. Atoms in the order of the SMILES, hydrogens last

O=[N+]([O-])c1ccc(/C=[O+]/[O-])cc1:

Energy above the relaxed shape: 1.68 eV

O1: at (-1.19, -0.20, 3.61); force (-0.37, -1.15, 1.77)
N2: at (-1.37, 0.58, 2.74); force (-0.57, 3.62, -0.37)
O3: at (-2.00, 1.69, 2.82); force (0.89, -2.39, 0.09)
C4: at (-0.67, 0.34, 1.51); force (-3.69, 6.14, -2.64)
C5: at (-0.89, 1.27, 0.42); force (0.20, 0.65, 0.05)
C6: at (-0.35, 1.08, -0.85); force (2.00, -5.33, 3.85)
C7: at (0.47, -0.15, -1.04); force (-1.00, 0.18, 2.70)
C8: at (1.05, -0.40, -2.32); force (-1.41, 3.11, -0.50)
O9: at (1.75, -1.39, -2.49); force (2.06, -3.03, -0.55)
O10: at (2.34, -1.58, -3.71); force (-0.25, 0.17, 0.29)
C11: at (0.67, -1.07, 0.09); force (-2.08, 3.66, -2.69)
C12: at (-0.05, -0.73, 1.26); force (5.68, -9.38, 1.33)
H13: at (-1.43, 2.21, 0.57); force (0.05, -0.52, 0.25)
H14: at (-0.43, 1.71, -1.61); force (-0.61, 2.67, -2.87)
H15: at (0.98, 0.29, -3.18); force (-0.14, -0.22, 0.40)
H16: at (1.21, -1.96, -0.10); force (0.29, -0.58, 0.39)
H17: at (0.16, -1.59, 2.08); force (-1.05, 2.40, -1.52)